Calculated geometry (isolated molecules, Å, at the energy minimum)

25
C11H14
C -0.34 0.05 0.37
C 0.15 -0.44 -2.05
H 1.88 2.66 -0.07
C 0.06 1.50 0.18
C -0.27 -0.86 -0.70
C -1.04 -1.76 1.83
H -0.10 0.57 -2.35
C 1.58 1.62 0.11
H -0.04 2.26 2.21
H -0.35 1.83 -0.78
C -0.60 -2.20 -0.48
H -0.27 3.47 0.97
H -0.59 -2.89 -1.32
C -0.73 -0.42 1.62
H 1.14 -2.21 -2.65
H -1.57 2.34 1.34
C -0.49 2.44 1.24
H 2.02 1.30 1.06
C -0.98 -2.66 0.77
C 0.82 -1.21 -2.91
H -1.24 -3.70 0.92
H 1.08 -0.85 -3.89
H -0.79 0.26 2.46
H -1.34 -2.10 2.82
H 2.00 1.00 -0.68

Structure: C=Cc1ccccc1C(C)C

29
C9H18OSi
H -0.48 -2.14 1.60
H 0.86 0.35 -2.80
H 2.36 -1.39 2.01
C -0.31 2.42 0.42
C -2.06 -2.36 -0.55
H -0.72 1.10 -2.54
H 0.09 -0.55 3.41
C -0.97 -1.39 -0.90
C 0.33 1.14 -2.26
H 2.64 1.01 1.00
H -1.38 2.39 0.20
C -2.42 -1.01 -1.12
C 0.69 -0.53 2.50
H -0.43 -1.61 -1.81
H 2.91 0.22 -0.55
C 2.40 1.05 -0.06
C -0.18 -0.66 0.14
H 0.07 3.37 0.05
H 0.92 0.52 2.29
O 1.88 -1.25 2.83
C -0.05 -1.17 1.38
H -2.19 -3.22 -1.18
H -2.29 -2.52 0.49
Si 0.56 0.99 -0.41
H 0.73 2.10 -2.60
H 2.82 1.98 -0.46
H -2.78 -0.96 -2.14
H -2.84 -0.29 -0.44
H -0.20 2.40 1.50

Structure: C[Si](C)(C)/C(=C\CO)C1CC1